# Bond lengths and angles (computed, gas phase, atoms numbered as in the SMILES, hydrogens last)

## CC(C)[C@@H]1CCCC[C@](S)(S(=O)(=O)N(C(F)F)C(F)F)C1

bond,length (Å)
C1-C2,1.525
C2-C3,1.526
C2-C4,1.541
C4-C5,1.531
C5-C6,1.525
C6-C7,1.528
C7-C8,1.531
C8-C9,1.546
C9-S10,1.817
C9-S11,1.825
S11=O12,1.422
S11=O13,1.425
S11-N14,1.679
N14-C15,1.425
C15-F16,1.359
C15-F17,1.351
N14-C18,1.434
C18-F19,1.346
C18-F20,1.343
C9-C21,1.528
C21-C4,1.537
C1-H22,1.092
C1-H23,1.090
C1-H24,1.090
C2-H25,1.095
C3-H26,1.090
C3-H27,1.089
C3-H28,1.092
C4-H29,1.096
C5-H30,1.093
C5-H31,1.093
C6-H32,1.092
C6-H33,1.095
C7-H34,1.091
C7-H35,1.091
C8-H36,1.090
C8-H37,1.092
S10-H38,1.339
C15-H39,1.083
C18-H40,1.087
C21-H41,1.091
C21-H42,1.089

angle,value (degrees)
C1-C2-C3,110.5
C1-C2-C4,112.0
C3-C2-C4,113.1
C2-C4-C5,111.1
C2-C4-C21,111.5
C5-C4-C21,110.6
C4-C5-C6,115.3
C5-C6-C7,115.8
C6-C7-C8,113.1
C7-C8-C9,115.9
C8-C9-S10,106.4
C8-C9-S11,105.2
C8-C9-C21,114.9
S10-C9-S11,108.8

## C=C(C)C[C@@H](C=O)CC

bond,length (Å)
C1=C2,1.335
C2-C3,1.501
C2-C4,1.503
C4-C5,1.528
C5-C6,1.508
C6=O7,1.207
C5-C8,1.534
C8-C9,1.523
C1-H10,1.082
C1-H11,1.082
C3-H12,1.092
C3-H13,1.092
C3-H14,1.088
C4-H15,1.090
C4-H16,1.093
C5-H17,1.097
C6-H18,1.108
C8-H19,1.093
C8-H20,1.091
C9-H21,1.091
C9-H22,1.088
C9-H23,1.088

angle,value (degrees)
C1-C2-C3,121.7
C1-C2-C4,121.6
C3-C2-C4,116.7
C2-C4-C5,113.1
C4-C5-C6,111.4
C4-C5-C8,114.3
C6-C5-C8,109.2
C5-C6-O7,125.2
C5-C8-C9,113.6